Conformers, calculated (isolated molecules, atoms numbered as in the SMILES, hydrogens last, ±0.1 kcal/mol)

CC(=O)O[C@H](N)COC(F)(F)F:

conformer,shape,energy above the lowest (kcal/mol)
1,C1-C2-O4-C5 -178°; C2-O4-C5-N6 -75°; O4-C5-N6-H17 -53°; O4-C5-C7-O8 -62°; C5-C7-O8-C9 175°,0.00
2,C1-C2-O4-C5 178°; C2-O4-C5-N6 -159°; O4-C5-N6-H17 -62°; O4-C5-C7-O8 65°; C5-C7-O8-C9 180°,0.46
3,C1-C2-O4-C5 -179°; C2-O4-C5-N6 -161°; O4-C5-N6-H17 -62°; O4-C5-C7-O8 74°; C5-C7-O8-C9 -79°,1.99
4,C1-C2-O4-C5 -175°; C2-O4-C5-N6 -138°; O4-C5-N6-H17 -51°; O4-C5-C7-O8 -53°; C5-C7-O8-C9 -102°,2.02
5,C1-C2-O4-C5 177°; C2-O4-C5-N6 -154°; O4-C5-N6-H17 -55°; O4-C5-C7-O8 -172°; C5-C7-O8-C9 -174°,2.48

CC(=O)O[C@H](N)Cc1ccco1:

conformer,shape,energy above the lowest (kcal/mol)
1,C1-C2-O4-C5 -176°; C2-O4-C5-N6 -162°; O4-C5-N6-H17 -62°; O4-C5-C7-C8 59°; C5-C7-C8-C9 92°,0.00
2,C1-C2-O4-C5 -178°; C2-O4-C5-N6 -166°; O4-C5-N6-H17 -65°; O4-C5-C7-C8 45°; C5-C7-C8-C9 -113°,0.16
3,C1-C2-O4-C5 -178°; C2-O4-C5-N6 -165°; O4-C5-N6-H17 -65°; O4-C5-C7-C8 46°; C5-C7-C8-C9 -115°,0.17
4,C1-C2-O4-C5 -173°; C2-O4-C5-N6 -138°; O4-C5-N6-H17 -56°; O4-C5-C7-C8 -60°; C5-C7-C8-C9 101°,0.93
5,C1-C2-O4-C5 178°; C2-O4-C5-N6 -69°; O4-C5-N6-H17 85°; O4-C5-C7-C8 -177°; C5-C7-C8-C9 -110°,0.96

CC(=O)OC[C@H](N)C1CC1:

conformer,shape,energy above the lowest (kcal/mol)
1,C1-C2-O4-C5 -180°; C2-O4-C5-C6 -180°; O4-C5-C6-N7 -63°; C5-C6-N7-H17 -179°; C5-C6-C8-C9 -155°,0.00
2,C1-C2-O4-C5 -180°; C2-O4-C5-C6 -85°; O4-C5-C6-N7 -63°; C5-C6-N7-H17 178°; C5-C6-C8-C9 -153°,0.02
3,C1-C2-O4-C5 173°; C2-O4-C5-C6 -94°; O4-C5-C6-N7 57°; C5-C6-N7-H17 176°; C5-C6-C8-C9 -154°,0.74
4,C1-C2-O4-C5 175°; C2-O4-C5-C6 -98°; O4-C5-C6-N7 -176°; C5-C6-N7-H17 -68°; C5-C6-C8-C9 -158°,0.94
5,C1-C2-O4-C5 -180°; C2-O4-C5-C6 175°; O4-C5-C6-N7 -60°; C5-C6-N7-H17 66°; C5-C6-C8-C9 166°,1.51